## Vibrations, calculated (isolated molecules, harmonic)

### NC(=O)[C@H]1C[C@H]2CCC[C@@H](CO)C[C@H]21, C11H19NO2

Harmonic vibrations (cm^-1): 37, 48, 83, 109, 124, 166, 194, 227, 240, 267, 286, 299, 323, 352, 391, 428, 441, 468, 507, 530, 558, 607, 643, 738, 779, 817, 847, 868, 891, 897, 927, 960, 971, 1004, 1023, 1038, 1055, 1075, 1088, 1091, 1100, 1116, 1127, 1158, 1172, 1191, 1214, 1224, 1248, 1255, 1263, 1276, 1278, 1293, 1297, 1316, 1321, 1344, 1363, 1380, 1389, 1399, 1404, 1415, 1429, 1453, 1488, 1490, 1494, 1497, 1510, 1524, 1628, 1763, 2994, 3000, 3010, 3016, 3021, 3029, 3036, 3038, 3049, 3055, 3067, 3068, 3069, 3071, 3080, 3130, 3597, 3734, 3861
Zero-point energy: 772 kJ/mol
Entropy at 298.15 K (vibrations below 60 cm^-1 counted as 60): 490.1 J/(mol K)
Rotational constants (GHz): 0.824, 0.562, 0.375

### CC(=O)O[C@H]1CC[C@H](C#N)[C@H](Cl)C1, C9H12ClNO2

Harmonic vibrations (cm^-1): 43, 54, 65, 89, 111, 130, 169, 193, 248, 272, 333, 347, 352, 439, 459, 483, 555, 593, 602, 611, 662, 724, 804, 866, 897, 926, 960, 988, 1006, 1042, 1058, 1073, 1082, 1093, 1107, 1158, 1205, 1224, 1268, 1280, 1285, 1316, 1327, 1343, 1348, 1363, 1399, 1408, 1411, 1427, 1480, 1485, 1488, 1498, 1507, 1802, 2296, 3028, 3031, 3039, 3066, 3067, 3094, 3113, 3113, 3116, 3119, 3142, 3183
Zero-point energy: 532 kJ/mol
Entropy at 298.15 K (vibrations below 60 cm^-1 counted as 60): 480.6 J/(mol K)
Rotational constants (GHz): 1.587, 0.361, 0.336

### O=Cc1ccc2ccc(C(F)(F)F)cc2c1, C12H7F3O

Harmonic vibrations (cm^-1): 21, 63, 95, 118, 158, 199, 204, 264, 289, 338, 366, 387, 418, 441, 484, 527, 581, 597, 601, 628, 647, 678, 753, 781, 782, 801, 816, 868, 892, 935, 945, 974, 985, 1001, 1020, 1087, 1147, 1164, 1179, 1189, 1205, 1232, 1269, 1292, 1340, 1370, 1404, 1418, 1431, 1472, 1502, 1556, 1626, 1656, 1687, 1754, 2935, 3165, 3184, 3187, 3204, 3206, 3210
Zero-point energy: 423 kJ/mol
Entropy at 298.15 K (vibrations below 60 cm^-1 counted as 60): 467.2 J/(mol K)
Rotational constants (GHz): 1.457, 0.246, 0.219

### CC(=O)NCCB(O)O, C4H10BNO3

Harmonic vibrations (cm^-1): 49, 66, 86, 129, 160, 198, 297, 326, 420, 430, 475, 483, 547, 606, 624, 645, 727, 827, 856, 880, 988, 1005, 1038, 1056, 1065, 1125, 1147, 1216, 1246, 1306, 1319, 1398, 1412, 1426, 1435, 1455, 1480, 1495, 1501, 1578, 1715, 3025, 3058, 3060, 3066, 3117, 3148, 3148, 3573, 3657, 3856
Zero-point energy: 412 kJ/mol
Entropy at 298.15 K (vibrations below 60 cm^-1 counted as 60): 415.4 J/(mol K)
Rotational constants (GHz): 2.812, 0.960, 0.831

### C[C@H](N)C[Si](C)(C)C, C6H17NSi

Harmonic vibrations (cm^-1): 61, 82, 118, 153, 166, 176, 178, 198, 213, 224, 251, 264, 276, 334, 434, 447, 614, 676, 684, 695, 704, 713, 774, 810, 846, 863, 872, 885, 904, 969, 1020, 1084, 1093, 1185, 1243, 1280, 1282, 1291, 1302, 1374, 1406, 1409, 1449, 1458, 1463, 1465, 1470, 1474, 1482, 1497, 1501, 1656, 2995, 3020, 3023, 3026, 3026, 3029, 3055, 3098, 3102, 3104, 3104, 3105, 3108, 3117, 3128, 3472, 3560
Zero-point energy: 583 kJ/mol
Entropy at 298.15 K (vibrations below 60 cm^-1 counted as 60): 455.9 J/(mol K)
Rotational constants (GHz): 2.406, 0.977, 0.913

### O=C(O)[C@H]1C[C@@H](c2ccccc2)C(=O)O1, C11H10O4

Harmonic vibrations (cm^-1): 23, 43, 55, 96, 106, 176, 198, 274, 280, 349, 402, 408, 457, 509, 554, 614, 628, 644, 663, 674, 708, 720, 758, 773, 813, 855, 868, 922, 937, 983, 986, 1008, 1009, 1020, 1051, 1085, 1105, 1106, 1147, 1175, 1194, 1205, 1220, 1241, 1270, 1303, 1322, 1342, 1351, 1362, 1385, 1407, 1490, 1502, 1537, 1635, 1656, 1850, 1871, 3031, 3066, 3082, 3153, 3171, 3177, 3190, 3200, 3211, 3726
Zero-point energy: 510 kJ/mol
Entropy at 298.15 K (vibrations below 60 cm^-1 counted as 60): 468.1 J/(mol K)
Rotational constants (GHz): 1.329, 0.325, 0.305